**Computed conformers (isolated molecules, atoms numbered as in the SMILES, hydrogens last, from a machine-learned potential, ±0.4 kJ/mol)**

O[C@@H]([C@H]1C[C@H]2CCCS[C@@H]2C1)N1CCc2nocc21

conformer: shape | ΔE (kJ/mol)
1: H20-O1-C2-C3 -71°; O1-C2-C3-C4 -60°; O1-C2-N12-C13 -176°; C4 on C5 equatorial; C11 on C10 equatorial | 0.00
2: H20-O1-C2-C3 -73°; O1-C2-C3-C4 -58°; O1-C2-N12-C13 65°; C4 on C5 equatorial; C11 on C10 equatorial | 2.37
3: H20-O1-C2-C3 -175°; O1-C2-C3-C4 178°; O1-C2-N12-C13 -73°; C4 on C5 equatorial; C11 on C10 equatorial | 6.33
4: H20-O1-C2-C3 180°; O1-C2-C3-C4 -77°; O1-C2-N12-C13 -71°; C4 on C5 equatorial; C11 on C10 equatorial | 7.07

Cc1ccncc1[C@@H](CC[C@@H]1CCC[C@@H](P(C)C)[C@@H](S)C1)[N+](=O)[O-]

1: C6-C7-C8-C9 -40°; C7-C8-C9-C10 -175°; C8-C9-C10-C11 57°; C9-C10-C11-C12 -180°; C14-C15-P16-C17 -65° | 0.00
2: C6-C7-C8-C9 -29°; C7-C8-C9-C10 -63°; C8-C9-C10-C11 -60°; C9-C10-C11-C12 -134°; C14-C15-P16-C17 -57° | 2.99
3: C6-C7-C8-C9 103°; C7-C8-C9-C10 -62°; C8-C9-C10-C11 -176°; C9-C10-C11-C12 -57°; C14-C15-P16-C17 -72° | 5.93
4: C6-C7-C8-C9 -41°; C7-C8-C9-C10 -162°; C8-C9-C10-C11 -68°; C9-C10-C11-C12 -67°; C14-C15-P16-C17 -66° | 6.58
5: C6-C7-C8-C9 -36°; C7-C8-C9-C10 -175°; C8-C9-C10-C11 -171°; C9-C10-C11-C12 -67°; C14-C15-P16-C17 -167° | 8.96

Cc1ccncc1[C@@H](CC[C@@H]1CCC[C@H](P(C)C)[C@@H](S)C1)[N+](=O)[O-]

1: C6-C7-C8-C9 -50°; C7-C8-C9-C10 -67°; C8-C9-C10-C11 -178°; C9-C10-C11-C12 61°; C14-C15-P16-C17 64° | 0.00
2: C6-C7-C8-C9 129°; C7-C8-C9-C10 -169°; C8-C9-C10-C11 -173°; C9-C10-C11-C12 -163°; C14-C15-P16-C17 65° | 3.09
3: C6-C7-C8-C9 -37°; C7-C8-C9-C10 -178°; C8-C9-C10-C11 57°; C9-C10-C11-C12 -179°; C14-C15-P16-C17 -67° | 8.02
4: C6-C7-C8-C9 104°; C7-C8-C9-C10 -58°; C8-C9-C10-C11 -61°; C9-C10-C11-C12 -62°; C14-C15-P16-C17 174° | 9.26
5: C6-C7-C8-C9 100°; C7-C8-C9-C10 -165°; C8-C9-C10-C11 173°; C9-C10-C11-C12 -175°; C14-C15-P16-C17 172° | 11.84

Cc1ccncc1[C@@H](CC[C@H]1CCC[C@@H](P(C)C)[C@@H](S)C1)[N+](=O)[O-]

1: C6-C7-C8-C9 100°; C7-C8-C9-C10 -58°; C8-C9-C10-C11 88°; C9-C10-C11-C12 75°; C14-C15-P16-C17 -69° | 0.00
2: C6-C7-C8-C9 -40°; C7-C8-C9-C10 -176°; C8-C9-C10-C11 174°; C9-C10-C11-C12 53°; C14-C15-P16-C17 -157° | 6.70
3: C6-C7-C8-C9 -52°; C7-C8-C9-C10 179°; C8-C9-C10-C11 54°; C9-C10-C11-C12 51°; C14-C15-P16-C17 -157° | 6.91
4: C6-C7-C8-C9 -40°; C7-C8-C9-C10 -175°; C8-C9-C10-C11 -167°; C9-C10-C11-C12 -54°; C14-C15-P16-C17 -75° | 9.75
5: C6-C7-C8-C9 -42°; C7-C8-C9-C10 -64°; C8-C9-C10-C11 -176°; C9-C10-C11-C12 74°; C14-C15-P16-C17 -73° | 13.53

FC(F)(F)c1cccnc1CNc1ccc2[nH]cnc2n1

1: F1-C2-C5-C6 8°; N9-C10-C11-N12 20°; C10-C11-N12-C13 -169°; C11-N12-C13-C14 168° | 0.00
2: F1-C2-C5-C6 -127°; N9-C10-C11-N12 -33°; C10-C11-N12-C13 -60°; C11-N12-C13-C14 -27° | 6.96
3: F1-C2-C5-C6 -141°; N9-C10-C11-N12 -135°; C10-C11-N12-C13 58°; C11-N12-C13-C14 -171° | 8.97
4: F1-C2-C5-C6 143°; N9-C10-C11-N12 124°; C10-C11-N12-C13 -58°; C11-N12-C13-C14 -18° | 9.16

C=C[C@@H](CN)O/C=C\c1ccc([N+](=O)[O-])cc1

1: C1-C2-C3-C4 -114°; C2-C3-C4-N5 -173°; C3-C4-N5-H24 177°; C2-C3-O6-C7 80°; C3-O6-C7-C8 -173° | 0.00
2: C1-C2-C3-C4 -114°; C2-C3-C4-N5 -173°; C3-C4-N5-H24 -66°; C2-C3-O6-C7 82°; C3-O6-C7-C8 -166° | 0.09
3: C1-C2-C3-C4 122°; C2-C3-C4-N5 58°; C3-C4-N5-H24 -175°; C2-C3-O6-C7 65°; C3-O6-C7-C8 179° | 4.31
4: C1-C2-C3-C4 -118°; C2-C3-C4-N5 63°; C3-C4-N5-H24 60°; C2-C3-O6-C7 162°; C3-O6-C7-C8 162° | 4.35
5: C1-C2-C3-C4 107°; C2-C3-C4-N5 -69°; C3-C4-N5-H24 68°; C2-C3-O6-C7 160°; C3-O6-C7-C8 171° | 7.00